# Bond dissociation enthalpies, calculated (gas phase, 298.15 K, some bonds left out, ±2 kJ/mol)

## O=C(O)c1cnc(-c2ccccc2)nc1

bond: radicals formed | bond dissociation enthalpy (kJ/mol)
C-C: O=C(O)c1cn[c]nc1 + phenyl radical, [c]1ccccc1 | 496.5
C-H: O=C(O)c1cnc(-c2[c]cccc2)nc1 + hydrogen atom, [H] | 476.8
C-H: O=C(O)c1cnc(-c2c[c]ccc2)nc1 + hydrogen atom, [H] | 471.9
C-H: O=C(O)c1cnc(-c2cc[c]cc2)nc1 + hydrogen atom, [H] | 471.8
O-H: [O]C(=O)c1cnc(-c2ccccc2)nc1 + hydrogen atom, [H] | 464.3
C-O: O=[C]c1cnc(-c2ccccc2)nc1 + hydroxyl radical, [OH] | 460.2
C-C: O=[C]O + [c]1cnc(-c2ccccc2)nc1 | 451.1
C-H: O=C(O)c1[c]nc(-c2ccccc2)nc1 + hydrogen atom, [H] | 448.1

## C#CCC(O)(OC)P(C)C

C-H: [C]#CCC(O)(OC)P(C)C + hydrogen atom, [H] | 556.3
C-C: [C]#C + [CH2]C(O)(OC)P(C)C | 515.9
C-H: C#CCC(O)(OC)P([CH2])C + hydrogen atom, [H] | 417.5
C-H: C#CCC(O)(O[CH2])P(C)C + hydrogen atom, [H] | 402.9
C-O: C#CC[C](OC)P(C)C + hydroxyl radical, [OH] | 396.0
C-H: C#C[CH]C(O)(OC)P(C)C + hydrogen atom, [H] | 366.3
C-O: C#CC[C](O)P(C)C + methoxy radical, C[O] | 348.0
C-P: C#CCC(O)(OC)[P]C + methyl radical, [CH3] | 311.8
C-C: C#C[CH2] + CO[C](O)P(C)C | 300.9
C-P: C#CC[C](O)OC + C[P]C | 281.1

## COCc1cccnc1C(=O)O

C-H: COCc1[c]ccnc1C(=O)O + hydrogen atom, [H] | 477.8
C-H: COCc1c[c]cnc1C(=O)O + hydrogen atom, [H] | 476.3
O-H: COCc1cccnc1C([O])=O + hydrogen atom, [H] | 475.0
C-O: COCc1cccnc1[C]=O + hydroxyl radical, [OH] | 474.5
C-H: COCc1cc[c]nc1C(=O)O + hydrogen atom, [H] | 457.6
C-C: [CH2]OC + O=C(O)c1[c]cccn1 | 431.0
C-C: COCc1[c]nccc1 + O=[C]O | 430.5
C-H: [CH2]OCc1cccnc1C(=O)O + hydrogen atom, [H] | 406.2
C-O: methyl radical, [CH3] + [O]Cc1cccnc1C(=O)O | 351.4
C-H: CO[CH]c1cccnc1C(=O)O + hydrogen atom, [H] | 344.4
C-O: methoxy radical, C[O] + [CH2]c1cccnc1C(=O)O | 314.3

## CC1CCCSC1

C-H: [CH2]C1CCCSC1 + hydrogen atom, [H] | 426.4
C-H: CC1[CH]CCSC1 + hydrogen atom, [H] | 415.6
C-H: CC1C[CH]CSC1 + hydrogen atom, [H] | 410.2
C-H: C[C]1CCCSC1 + hydrogen atom, [H] | 403.4
C-H: CC1[CH]SCCC1 + hydrogen atom, [H] | 391.1
C-H: CC1CC[CH]SC1 + hydrogen atom, [H] | 390.3
C-C: methyl radical, [CH3] + [CH]1CCCSC1 | 370.0

## O=[N+]([O-])CNS(=O)(=O)CC1CC1

C-H: O=[N+]([O-])CNS(=O)(=O)CC1[CH]C1 + hydrogen atom, [H] | 459.1
C-H: O=[N+]([O-])CNS(=O)(=O)C[C]1CC1 + hydrogen atom, [H] | 450.4
N-H: O=[N+]([O-])C[N]S(=O)(=O)CC1CC1 + hydrogen atom, [H] | 441.7
C-C: [CH2]S(=O)(=O)NC[N+](=O)[O-] + [CH]1CC1 | 427.1
C-H: O=[N+]([O-])CNS(=O)(=O)[CH]C1CC1 + hydrogen atom, [H] | 404.0
C-H: O=[N+]([O-])[CH]NS(=O)(=O)CC1CC1 + hydrogen atom, [H] | 376.4
C-N: [CH2][N+](=O)[O-] + [NH]S(=O)(=O)CC1CC1 | 373.9
C-S: O=[N+]([O-])CN[S](=O)=O + [CH2]C1CC1 | 310.5
N-S: [NH]C[N+](=O)[O-] + O=[S](=O)CC1CC1 | 308.0
C-N: O=[N+][O-] + [CH2]NS(=O)(=O)CC1CC1 | 241.3

## C#CC1NCC(NO)CC1O

C-H: [C]#CC1NCC(NO)CC1O + hydrogen atom, [H] | 554.9
C-C: [C]#C + ONC1CN[CH]C(O)C1 | 496.3
O-H: C#CC1NCC(NO)CC1[O] + hydrogen atom, [H] | 452.3
C-H: C#CC1NCC(NO)[CH]C1O + hydrogen atom, [H] | 421.4
C-O: C#CC1[CH]CC(NO)CN1 + hydroxyl radical, [OH] | 412.4
N-H: C#CC1[N]CC(NO)CC1O + hydrogen atom, [H] | 406.9
C-H: C#CC1NCC(NO)C[C]1O + hydrogen atom, [H] | 403.8
C-H: C#CC1NC[C](NO)CC1O + hydrogen atom, [H] | 396.4
C-H: C#C[C]1NCC(NO)CC1O + hydrogen atom, [H] | 346.8
N-H: C#CC1NCC([N]O)CC1O + hydrogen atom, [H] | 341.6
O-H: C#CC1NCC(N[O])CC1O + hydrogen atom, [H] | 314.2
C-N: C#CC1NC[CH]CC1O + [NH]O | 293.7
N-O: C#CC1NCC([NH])CC1O + hydroxyl radical, [OH] | 260.3

## CN(C)CCC[N+](=O)[O-]

C-H: CN(C)C[CH]C[N+](=O)[O-] + hydrogen atom, [H] | 415.7
C-H: CN(C)CC[CH][N+](=O)[O-] + hydrogen atom, [H] | 404.7
C-H: [CH2]N(C)CCC[N+](=O)[O-] + hydrogen atom, [H] | 386.8
C-H: CN(C)[CH]CC[N+](=O)[O-] + hydrogen atom, [H] | 384.9
C-C: [CH2]CN(C)C + [CH2][N+](=O)[O-] | 381.8
C-C: [CH2]N(C)C + [CH2]C[N+](=O)[O-] | 348.3
C-N: C[N]C + [CH2]CC[N+](=O)[O-] | 336.1
C-N: methyl radical, [CH3] + C[N]CCC[N+](=O)[O-] | 325.1
C-N: [CH2]CCN(C)C + O=[N+][O-] | 263.2

## CSC(CCc1ccccc1)C(=O)NC[N+](=O)[O-]

C-H: CSC(CCc1c[c]ccc1)C(=O)NC[N+](=O)[O-] + hydrogen atom, [H] | 470.5
C-H: CSC(CCc1cc[c]cc1)C(=O)NC[N+](=O)[O-] + hydrogen atom, [H] | 464.3
C-H: CSC(CCc1[c]cccc1)C(=O)NC[N+](=O)[O-] + hydrogen atom, [H] | 463.6
N-H: CSC(CCc1ccccc1)C(=O)[N]C[N+](=O)[O-] + hydrogen atom, [H] | 461.3
C-C: [CH2]CC(SC)C(=O)NC[N+](=O)[O-] + phenyl radical, [c]1ccccc1 | 430.7
C-H: CSC([CH]Cc1ccccc1)C(=O)NC[N+](=O)[O-] + hydrogen atom, [H] | 411.0
C-N: CSC(CCc1ccccc1)C([NH])=O + [CH2][N+](=O)[O-] | 408.6
C-N: CSC([C]=O)CCc1ccccc1 + [NH]C[N+](=O)[O-] | 406.9
C-H: [CH2]SC(CCc1ccccc1)C(=O)NC[N+](=O)[O-] + hydrogen atom, [H] | 392.3
C-H: CSC(CCc1ccccc1)C(=O)N[CH][N+](=O)[O-] + hydrogen atom, [H] | 375.6
C-H: CSC(C[CH]c1ccccc1)C(=O)NC[N+](=O)[O-] + hydrogen atom, [H] | 370.4
C-H: CS[C](CCc1ccccc1)C(=O)NC[N+](=O)[O-] + hydrogen atom, [H] | 360.9
C-C: CS[CH]CCc1ccccc1 + O=[C]NC[N+](=O)[O-] | 353.7
C-C: CS[CH]C(=O)NC[N+](=O)[O-] + [CH2]Cc1ccccc1 | 329.3
C-C: [CH2]C(SC)C(=O)NC[N+](=O)[O-] + benzyl radical, [CH2]c1ccccc1 | 328.5
C-S: methyl radical, [CH3] + O=C(NC[N+](=O)[O-])C([S])CCc1ccccc1 | 301.5
C-S: C[S] + O=C([CH]CCc1ccccc1)NC[N+](=O)[O-] | 281.6